## Bond strengths (calculated, gas phase, 298.15 K, machine-learned potential, ±0.5 kcal/mol)

### NC(Cc1ccc(F)cc1)c1cccs1

bond: radicals formed; bond dissociation enthalpy (kcal/mol)
C-C: N[CH]c1cccs1 + [CH2]c1ccc(F)cc1; 59.2
C-N: [NH2] + Fc1ccc(C[CH]c2cccs2)cc1; 73.2
C-H: N[C](Cc1ccc(F)cc1)c1cccs1 + [H]; 78.8
C-H: NC([CH]c1ccc(F)cc1)c1cccs1 + [H]; 92.1
N-H: [NH]C(Cc1ccc(F)cc1)c1cccs1 + [H]; 101.5
C-C: N[CH]Cc1ccc(F)cc1 + [c]1cccs1; 101.9
C-C: [CH2]C(N)c1cccs1 + Fc1cc[c]cc1; 105.8
C-H: NC(Cc1[c]cc(F)cc1)c1cccs1 + [H]; 112.7
C-H: NC(Cc1c[c]c(F)cc1)c1cccs1 + [H]; 115.0
C-H: NC(Cc1ccc(F)cc1)c1c[c]cs1 + [H]; 115.3
C-H: NC(Cc1ccc(F)cc1)c1[c]ccs1 + [H]; 115.7
C-H: NC(Cc1ccc(F)cc1)c1cc[c]s1 + [H]; 117.3
C-F: NC(Cc1cc[c]cc1)c1cccs1 + [F]; 126.6

### C#CC1CCC(O)C1

C-H: C#C[C]1CCC(O)C1 + [H]; 85.2
C-O: C#CC1C[CH]CC1 + [OH]; 93.1
C-H: C#CC1CC[C](O)C1 + [H]; 94.0
C-H: C#CC1C[CH]C(O)C1 + [H]; 97.0
C-H: C#CC1[CH]CC(O)C1 + [H]; 97.8
C-H: C#CC1[CH]C(O)CC1 + [H]; 98.7
O-H: C#CC1CCC([O])C1 + [H]; 105.3
C-C: [C]#C + OC1C[CH]CC1; 122.1
C-H: [C]#CC1CCC(O)C1 + [H]; 133.1

### CNC(=O)NCC1CC1

C-N: CNC([NH])=O + [CH2]C1CC1; 87.8
C-N: [CH3] + [NH]C(=O)NCC1CC1; 88.9
C-H: CNC(=O)N[CH]C1CC1 + [H]; 92.1
C-C: [CH2]NC(=O)NC + [CH]1CC1; 92.6
C-N: C[NH] + O=[C]NCC1CC1; 93.4
C-H: [CH2]NC(=O)NCC1CC1 + [H]; 93.7
C-N: CN[C]=O + [NH]CC1CC1; 93.8
N-H: C[N]C(=O)NCC1CC1 + [H]; 101.1
N-H: CNC(=O)[N]CC1CC1 + [H]; 101.6
C-H: CNC(=O)NC[C]1CC1 + [H]; 106.5
C-H: CNC(=O)NCC1[CH]C1 + [H]; 108.8

### C=CC(C)CC

C-C: C=C[CH]C + [CH2]C; 73.1
C-C: C=C[CH]CC + [CH3]; 75.1
C-H: C=C[C](C)CC + [H]; 83.4
C-C: [CH2]C(C)C=C + [CH3]; 90.0
C-H: C=CC(C)[CH]C + [H]; 98.9
C-C: [CH]=C + C[CH]CC; 99.1
C-H: [CH2]CC(C)C=C + [H]; 101.2
C-H: [CH2]C(C=C)CC + [H]; 101.9
C-H: C=[C]C(C)CC + [H]; 107.8
C-H: [CH]=CC(C)CC + [H]; 111.3

### O=C(O)CC(O)COP(=O)(O)O

C-C: [CH2]C(=O)O + O=P(O)(O)OC[CH]O; 82.7
C-C: O=C(O)C[CH]O + [CH2]OP(=O)(O)O; 91.3
C-C: O=[C]O + [CH2]C(O)COP(=O)(O)O; 95.0
C-H: O=C(O)C[C](O)COP(=O)(O)O + [H]; 95.5
C-O: O=C(O)C[CH]COP(=O)(O)O + [OH]; 96.3
C-H: O=C(O)[CH]C(O)COP(=O)(O)O + [H]; 97.2
C-O: [CH2]C(O)CC(=O)O + [O]P(=O)(O)O; 97.9
C-H: O=C(O)CC(O)[CH]OP(=O)(O)O + [H]; 100.2
O-H: [O]C(COP(=O)(O)O)CC(=O)O + [H]; 110.1
C-O: O=[C]CC(O)COP(=O)(O)O + [OH]; 112.2
O-H: [O]C(=O)CC(O)COP(=O)(O)O + [H]; 112.8
O-H: [O]P(=O)(O)OCC(O)CC(=O)O + [H]; 115.8
O-P: [O]CC(O)CC(=O)O + O=[P](O)O; 117.7
O-P: O=C(O)CC(O)CO[P](=O)O + [OH]; 125.3